Distorted molecules, calculated positions (Å) and forces (kJ/mol/Å, ±0.9). Atoms in the order of the SMILES, hydrogens last

# CO[C@H]1CCC[C@H](P(=O)(OC)OC)C1

Energy above the relaxed shape: 196.8 kJ/mol

33
positions, forces
C 1.460 2.557 -1.957 -132.7 -330.8 -108.1
O 2.153 1.761 -1.016 -82.9 -31.0 -51.8
C 2.068 0.322 -1.288 -125.6 219.1 -61.9
C 2.894 -0.223 -0.223 300.5 -464.2 -80.2
C 2.455 -0.151 1.177 -294.6 139.9 98.4
C 0.976 -0.675 1.267 97.4 38.6 -47.2
C 0.075 -0.053 0.228 73.4 317.8 -81.4
P -1.558 -0.672 0.300 -158.3 -382.4 -0.9
O -1.709 -2.146 -0.060 40.1 283.0 87.9
O -2.438 0.248 -0.623 206.7 93.3 87.4
C -3.775 0.016 -0.853 -9.7 -52.8 -535.7
O -2.064 -0.341 1.800 36.0 327.6 -394.0
C -2.339 -1.264 2.689 -78.2 -436.1 376.5
C 0.648 -0.230 -1.205 -103.6 192.4 41.0
H 1.690 3.529 -1.819 76.8 296.8 66.0
H 1.714 2.274 -2.979 49.6 -2.2 -17.3
H 0.355 2.429 -1.987 41.0 5.7 69.6
H 2.428 0.180 -2.326 23.0 -21.2 55.3
H 3.918 0.102 -0.299 35.5 60.4 -19.3
H 3.054 -1.381 -0.480 -51.3 191.6 43.2
H 2.359 0.923 1.463 44.1 -60.0 2.3
H 3.080 -0.667 1.902 13.3 -2.6 -25.9
H 0.950 -1.716 1.070 14.9 -122.9 2.8
H 0.552 -0.500 2.220 -21.6 12.9 117.0
H 0.004 1.117 0.404 8.9 -205.4 -19.9
H -3.879 -1.051 -1.301 -20.7 183.3 66.3
H -4.054 0.859 -1.628 23.1 -192.0 116.5
H -4.387 0.166 -0.063 -155.5 20.5 274.8
H -2.543 -2.280 2.232 54.7 92.8 31.9
H -3.295 -1.105 3.309 147.8 47.4 -77.1
H -1.411 -1.328 3.340 -137.1 -41.5 -3.4
H 0.663 -1.248 -1.454 6.4 -148.0 -34.4
H -0.075 0.266 -1.897 78.5 -29.6 21.6

# NC/C=C\[C@H](C=O)C(F)(F)F

Energy above the relaxed shape: 85.4 kJ/mol

19
positions, forces
N -0.231 2.153 0.380 138.3 7.7 -282.0
C 1.206 1.919 0.360 26.8 -114.6 -10.5
C 1.632 0.399 0.364 -161.0 245.0 -47.8
C 0.954 -0.689 0.055 -94.7 70.7 -27.9
C -0.479 -0.744 -0.331 -292.6 170.5 -91.5
C -1.440 -0.950 0.834 83.8 28.5 135.9
O -1.448 -0.271 1.842 14.1 13.4 -57.6
C -0.839 -1.816 -1.380 421.2 257.4 90.8
F -0.427 -2.962 -0.959 1.6 -287.4 115.8
F -2.068 -1.861 -1.684 -241.8 -3.3 -94.2
F -0.045 -1.594 -2.448 -65.0 41.9 -101.8
H -0.659 1.669 1.088 -117.0 -100.5 207.8
H -0.478 3.111 0.334 -12.2 65.6 20.8
H 1.698 2.372 -0.553 -60.2 -25.6 106.1
H 1.618 2.336 1.285 62.7 8.0 -29.8
H 2.641 0.305 0.586 168.2 -29.6 50.6
H 1.439 -1.614 0.108 66.2 -121.8 5.8
H -0.901 0.278 -0.744 120.9 -165.4 53.0
H -2.106 -1.794 0.819 -59.3 -60.4 -43.5

# O=[N+]([O-])C1C=CNC=C1

Energy above the relaxed shape: 657.1 kJ/mol

15
positions, forces
O 2.067 -2.029 1.423 -216.7 445.2 -139.8
N 1.427 -0.789 1.116 309.0 -583.1 367.9
O 1.574 0.150 1.839 -24.3 78.4 -56.6
C 0.403 -0.921 -0.049 -265.8 -1292.9 1088.4
C 0.725 -0.168 -0.924 431.2 1273.6 -1607.6
C 0.174 1.031 -1.328 234.8 -182.1 49.5
N -0.717 1.491 -0.567 -199.2 -450.1 623.4
C -1.309 0.598 0.307 -405.4 -274.4 173.1
C -0.925 -0.747 0.396 -447.0 312.8 355.0
H 0.571 -2.014 -0.207 27.0 64.6 -15.9
H 1.463 -0.223 -1.670 167.0 -169.6 -27.9
H 0.393 1.849 -1.916 196.7 35.2 -252.7
H -1.361 2.099 -0.537 -439.4 690.7 -175.8
H -2.519 0.870 0.775 397.2 -34.6 -147.6
H -1.632 -1.337 1.197 234.8 86.4 -233.3

# OCOCC(F)F

Energy above the relaxed shape: 174.7 kJ/mol

13
positions, forces
O -1.045 1.957 0.904 306.8 47.1 -9.4
C -0.292 1.426 -0.237 151.6 376.1 -94.4
O 0.772 0.618 0.136 -92.2 -249.3 74.2
C 0.238 -0.673 0.558 212.6 198.3 443.1
C 0.380 -1.593 -0.467 -524.9 -385.8 -322.4
F -0.433 -1.251 -1.534 -89.0 98.6 -27.9
F -0.118 -2.897 -0.227 81.9 125.9 114.4
H -0.295 2.474 1.413 -237.7 -149.5 -129.3
H -0.995 1.019 -1.037 85.6 39.8 141.4
H 0.458 2.277 -0.646 -252.1 -113.0 20.6
H -0.758 -0.516 0.894 -89.8 -25.4 14.3
H 0.838 -1.079 1.449 -70.3 83.3 -104.6
H 1.179 -1.728 -1.012 517.4 -45.9 -120.0